## Electron affinities of radicals (computed, gas phase, 298.15 K, from a machine-learned potential, ±0.5 kcal/mol)

radical,anion,electron affinity (kcal/mol)
[CH2]C(=O)NC1OC1C1CCC1,[CH2-]C(=O)NC1OC1C1CCC1,42.6
[CH2]C(=O)NC1OC1c1ccc(C)cc1,[CH2-]C(=O)NC1OC1c1ccc(C)cc1,43.5
CC(=O)NC1O[C]1C(N)=O,CC(=O)NC1O[C-]1C(N)=O,44.5
[CH2]C(=O)NC1OC1C(N)=O,[CH2-]C(=O)NC1OC1C(N)=O,50.4
[CH2]C(=O)NC1OC1CC#N,[CH2-]C(=O)NC1OC1CC#N,52.9
CC(=O)[N]C1OC1C1CCC1,CC(=O)[N-]C1OC1C1CCC1,67.1
CC(=O)[N]C1OC1c1ccc(C)cc1,CC(=O)[N-]C1OC1c1ccc(C)cc1,69.3
CC(=O)[N]C1OC1C(N)=O,CC(=O)[N-]C1OC1C(N)=O,76.1
CC(=O)[N]C1OC1CC#N,CC(=O)[N-]C1OC1CC#N,79.9
CC(=O)NC1OC1C([NH])=O,CC(=O)NC1OC1C([NH-])=O,86.1